Calculated effects of one substituent (isolated molecules, 298.15 K, ±0.5 kcal/mol)

Bond dissociation enthalpy:

{"substituent": "dimethylamino", "molecule": "CN(C)c1ccc(OS(=O)(=O)O)cc1", "product": "CN(C)c1c[c]c(OS(=O)(=O)O)cc1 + [H]", "bond_dissociation_enthalpy_kcal_per_mol": 114.8}
{"substituent": "methyl", "molecule": "Cc1ccc(OS(=O)(=O)O)cc1", "product": "Cc1c[c]c(OS(=O)(=O)O)cc1 + [H]", "bond_dissociation_enthalpy_kcal_per_mol": 115.2}
{"substituent": "methylsulfonyl", "molecule": "CS(=O)(=O)c1ccc(OS(=O)(=O)O)cc1", "product": "CS(=O)(=O)c1c[c]c(OS(=O)(=O)O)cc1 + [H]", "bond_dissociation_enthalpy_kcal_per_mol": 115.2}
{"substituent": "methoxycarbonyl", "molecule": "COC(=O)c1ccc(OS(=O)(=O)O)cc1", "product": "COC(=O)c1c[c]c(OS(=O)(=O)O)cc1 + [H]", "bond_dissociation_enthalpy_kcal_per_mol": 115.3}
{"substituent": "methylthio", "molecule": "CSc1ccc(OS(=O)(=O)O)cc1", "product": "CSc1c[c]c(OS(=O)(=O)O)cc1 + [H]", "bond_dissociation_enthalpy_kcal_per_mol": 115.3}
{"substituent": "fluoro", "molecule": "O=S(=O)(O)Oc1ccc(F)cc1", "product": "O=S(=O)(O)Oc1[c]cc(F)cc1 + [H]", "bond_dissociation_enthalpy_kcal_per_mol": 115.3}
{"substituent": "H", "molecule": "sulfooxybenzene (O=S(=O)(O)Oc1ccccc1)", "product": "O=S(=O)(O)Oc1[c]cccc1 + [H]", "bond_dissociation_enthalpy_kcal_per_mol": 115.4}
{"substituent": "ethynyl", "molecule": "C#Cc1ccc(OS(=O)(=O)O)cc1", "product": "C#Cc1c[c]c(OS(=O)(=O)O)cc1 + [H]", "bond_dissociation_enthalpy_kcal_per_mol": 115.5}

{"substituent": "dimethylamino", "molecule": "CN(C)c1ccc(OS(=O)(=O)O)cc1", "product": "CN(C)c1[c]cc(OS(=O)(=O)O)cc1 + [H]", "bond_dissociation_enthalpy_kcal_per_mol": 111.8}
{"substituent": "methylthio", "molecule": "CSc1ccc(OS(=O)(=O)O)cc1", "product": "CSc1[c]cc(OS(=O)(=O)O)cc1 + [H]", "bond_dissociation_enthalpy_kcal_per_mol": 112.7}
{"substituent": "methyl", "molecule": "Cc1ccc(OS(=O)(=O)O)cc1", "product": "Cc1[c]cc(OS(=O)(=O)O)cc1 + [H]", "bond_dissociation_enthalpy_kcal_per_mol": 113.1}
{"substituent": "H", "molecule": "sulfooxybenzene (O=S(=O)(O)Oc1ccccc1)", "product": "O=S(=O)(O)Oc1c[c]ccc1 + [H]", "bond_dissociation_enthalpy_kcal_per_mol": 113.3}
{"substituent": "methoxycarbonyl", "molecule": "COC(=O)c1ccc(OS(=O)(=O)O)cc1", "product": "COC(=O)c1[c]cc(OS(=O)(=O)O)cc1 + [H]", "bond_dissociation_enthalpy_kcal_per_mol": 114.3}
{"substituent": "ethynyl", "molecule": "C#Cc1ccc(OS(=O)(=O)O)cc1", "product": "C#Cc1[c]cc(OS(=O)(=O)O)cc1 + [H]", "bond_dissociation_enthalpy_kcal_per_mol": 114.6}
{"substituent": "methylsulfonyl", "molecule": "CS(=O)(=O)c1ccc(OS(=O)(=O)O)cc1", "product": "CS(=O)(=O)c1[c]cc(OS(=O)(=O)O)cc1 + [H]", "bond_dissociation_enthalpy_kcal_per_mol": 114.9}
{"substituent": "fluoro", "molecule": "O=S(=O)(O)Oc1ccc(F)cc1", "product": "O=S(=O)(O)Oc1c[c]c(F)cc1 + [H]", "bond_dissociation_enthalpy_kcal_per_mol": 115.9}

Proton affinity:

{"substituent": "H", "molecule": "CC(CN)CO", "product": "CC(C[NH3+])CO", "proton_affinity_kcal_per_mol": 228.0}
{"substituent": "ethyl", "molecule": "CCCC(CN)CO", "product": "CCCC(C[NH3+])CO", "proton_affinity_kcal_per_mol": 229.2}
{"substituent": "cyclopropyl", "molecule": "NCC(CO)CC1CC1", "product": "[NH3+]CC(CO)CC1CC1", "proton_affinity_kcal_per_mol": 230.7}
{"substituent": "benzyl", "molecule": "NCC(CO)CCc1ccccc1", "product": "[NH3+]CC(CO)CCc1ccccc1", "proton_affinity_kcal_per_mol": 231.7}
{"substituent": "4-methylphenyl", "molecule": "Cc1ccc(CC(CN)CO)cc1", "product": "Cc1ccc(CC(C[NH3+])CO)cc1", "proton_affinity_kcal_per_mol": 233.2}
{"substituent": "methoxymethyl", "molecule": "COCCC(CN)CO", "product": "COCCC(C[NH3+])CO", "proton_affinity_kcal_per_mol": 236.8}
{"substituent": "carbamoyl", "molecule": "NCC(CO)CC(N)=O", "product": "NC(=O)CC(C[NH3+])CO", "proton_affinity_kcal_per_mol": 237.3}